Conformers (computed, gas phase, atoms numbered as in the SMILES, hydrogens last, from a machine-learned potential, ±0.1 kcal/mol)

**OCC[C@@]1(F)CN[C@H]2CC[C@@H]2C1**

| conformer | shape | relative energy (kcal/mol) |
| --- | --- | --- |
| 1 | H13-O1-C2-C3 -58°; O1-C2-C3-C4 77°; C2-C3-C4-F5 -40°; C3 on C4 axial; F5 on C4 equatorial; C9 on C8 equatorial; C10 on C11 equatorial | 0.00 |
| 2 | H13-O1-C2-C3 -179°; O1-C2-C3-C4 83°; C2-C3-C4-F5 68°; C3 on C4 axial; F5 on C4 equatorial; C9 on C8 equatorial; C10 on C11 equatorial | 0.82 |
| 3 | H13-O1-C2-C3 179°; O1-C2-C3-C4 -171°; C2-C3-C4-F5 71°; C3 on C4 axial; F5 on C4 equatorial; C9 on C8 equatorial; C10 on C11 equatorial | 1.48 |
| 4 | H13-O1-C2-C3 48°; O1-C2-C3-C4 -73°; C2-C3-C4-F5 59° | 1.62 |
| 5 | H13-O1-C2-C3 -178°; O1-C2-C3-C4 175°; C2-C3-C4-F5 -55°; C3 on C4 axial; F5 on C4 equatorial; C9 on C8 equatorial; C10 on C11 equatorial | 1.81 |

**OCC[C@@]1(F)CN[C@H]2CC[C@H]2C1**

| conformer | shape | relative energy (kcal/mol) |
| --- | --- | --- |
| 1 | H13-O1-C2-C3 -52°; O1-C2-C3-C4 68°; C2-C3-C4-F5 170°; hydrogen bond O1-H···N7 1.87 Å | 0.00 |
| 2 | H13-O1-C2-C3 42°; O1-C2-C3-C4 -69°; C2-C3-C4-F5 64° | 1.89 |
| 3 | H13-O1-C2-C3 -55°; O1-C2-C3-C4 77°; C2-C3-C4-F5 -45° | 1.90 |
| 4 | H13-O1-C2-C3 -56°; O1-C2-C3-C4 77°; C2-C3-C4-F5 -47° | 2.87 |
| 5 | H13-O1-C2-C3 178°; O1-C2-C3-C4 -73°; C2-C3-C4-F5 -57° | 3.32 |